Bond dissociation enthalpy by substituent, computed (gas phase, 298.15 K, from a machine-learned potential, ±2 kJ/mol)

substituent	molecule	product	bond dissociation enthalpy (kJ/mol)
tert-butyl	CC(C)(C)c1cccc(F)c1	CC(C)(C)c1[c]ccc(F)c1 + [H]	470
methylthio	CSc1cccc(F)c1	CSc1[c]ccc(F)c1 + [H]	474
aminomethyl	NCc1cccc(F)c1	NCc1[c]ccc(F)c1 + [H]	475
benzyl	Fc1cccc(Cc2ccccc2)c1	Fc1cc[c]c(Cc2ccccc2)c1 + [H]	475
hydroxymethyl	OCc1cccc(F)c1	OCc1[c]ccc(F)c1 + [H]	479